Tautomers, calculated (isolated molecules, 298.15 K, from a machine-learned potential, ±3 kJ/mol):

tautomer A: tautomer B; ΔH (A to B) (kJ/mol); ΔG (A to B) (kJ/mol)
CCCC(C)(C(=NO)NO)c1cnccc1C(O)O: CCCC(C)(c1cnccc1C(O)O)C(N=O)NO; 104; 107